## Calculated tautomers (gas phase, 298.15 K, ±1.4 kJ/mol)

tautomer A: tautomer B | ΔH (A to B) (kJ/mol) | ΔG (A to B) (kJ/mol)
CSC=CC=[N+]([O-])O: CSC=CC[N+](=O)[O-] | -23 | -24
CSCCC=N: CSCC=CN | -4 | -1